Bonds broken and formed (calculated, isolated molecules, 298.15 K, bond dissociation enthalpies in kJ/mol, machine-learned potential, ±2 kJ/mol)

NCC1CCCC1S + hydrogen peroxide, OO → OC1CCCC1S + NCO; broken C-C in NCC1CCCC1S 332, O-O in hydrogen peroxide, OO 210; formed C-O in OC1CCCC1S 396, C-O in NCO 387; ΔH 542 - 783 = -241 kJ/mol

O=C(O)C1CCCC1F + hydrogen fluoride, F → fluorine, FF + carboxycyclopentane, O=C(O)C1CCCC1; broken F-C in O=C(O)C1CCCC1F 471, F-H in hydrogen fluoride, F 570; formed F-F in fluorine, FF 160, C-H in carboxycyclopentane, O=C(O)C1CCCC1 406; ΔH 1041 - 566 = 475 kJ/mol

O=CC1CCCC1CO + hydrogen fluoride, F → O=CC1CCCC1CF + water, O; broken C-O in O=CC1CCCC1CO 402, F-H in hydrogen fluoride, F 570; formed C-F in O=CC1CCCC1CF 477, O-H in water, O 496; ΔH 972 - 973 = -1 kJ/mol

O=CC1CCCC1Cl + ammonia, N → NC1CCCC1C=O + hydrogen chloride, Cl; broken C-Cl in O=CC1CCCC1Cl 346, N-H in ammonia, N 449; formed C-N in NC1CCCC1C=O 352, Cl-H in hydrogen chloride, Cl 431; ΔH 795 - 783 = 12 kJ/mol